Conformers, computed (gas phase, atoms numbered as in the SMILES, hydrogens last, ±0.1 kcal/mol)

C[Si](C)(C)[C@H](C[C@H]1CN[C@@](/C=N\O)(C(F)F)C[C@H]1Br)OB(O)O:

conformer: shape | ΔE (kcal/mol)
1: C1-Si2-C5-C6 41°; Si2-C5-C6-C7 71°; C5-C6-C7-C8 54°; N9-C10-C11-N12 -146°; C11-N12-O13-H41 -179°; C6 on C7 axial; C11 on C10 axial; C14 on C10 equatorial; Br19 on C18 equatorial | 0.00
2: C1-Si2-C5-C6 -180°; Si2-C5-C6-C7 177°; C5-C6-C7-C8 171°; N9-C10-C11-N12 33°; C11-N12-O13-H41 178°; hydrogen bond N9-H···O13 2.21 Å | 2.81

C[Si](C)(C)[C@H](CC[C@H]1CCCCN1)Nc1cccnc1:

1: C1-Si2-C5-C6 -34°; Si2-C5-C6-C7 -65°; C5-C6-C7-C8 -179°; C6-C7-C8-C9 64°; Si2-C5-N14-C15 -171°; C7 on C8 equatorial | 0.00
2: C1-Si2-C5-C6 -154°; Si2-C5-C6-C7 -64°; C5-C6-C7-C8 -176°; C6-C7-C8-C9 171°; Si2-C5-N14-C15 -169°; C7 on C8 equatorial | 0.17
3: C1-Si2-C5-C6 -61°; Si2-C5-C6-C7 168°; C5-C6-C7-C8 169°; C6-C7-C8-C9 169°; Si2-C5-N14-C15 -78°; C7 on C8 equatorial | 0.84
4: C1-Si2-C5-C6 -166°; Si2-C5-C6-C7 87°; C5-C6-C7-C8 -171°; C6-C7-C8-C9 -62°; Si2-C5-N14-C15 -170°; C7 on C8 equatorial | 1.48
5: C1-Si2-C5-C6 -63°; Si2-C5-C6-C7 155°; C5-C6-C7-C8 61°; C6-C7-C8-C9 66°; Si2-C5-N14-C15 -108°; C7 on C8 equatorial | 2.01

C[Si](C)(C)[C@H](CCc1cnccn1)c1ccccc1C(F)(F)F:

1: C1-Si2-C5-C6 171°; Si2-C5-C6-C7 173°; C5-C6-C7-C8 80°; C6-C7-C8-C9 -116°; Si2-C5-C14-C15 72° | 0.00
2: C1-Si2-C5-C6 -73°; Si2-C5-C6-C7 160°; C5-C6-C7-C8 -68°; C6-C7-C8-C9 154°; Si2-C5-C14-C15 71° | 1.13
3: C1-Si2-C5-C6 152°; Si2-C5-C6-C7 66°; C5-C6-C7-C8 -180°; C6-C7-C8-C9 -102°; Si2-C5-C14-C15 74° | 2.50
4: C1-Si2-C5-C6 25°; Si2-C5-C6-C7 102°; C5-C6-C7-C8 -69°; C6-C7-C8-C9 125°; Si2-C5-C14-C15 78° | 3.62

C[Si](C)(C)[C@](CO)(CS(C)(=O)=O)C1CCC1:

1: C1-Si2-C5-C6 32°; Si2-C5-C6-O7 -176°; C5-C6-O7-H28 90°; Si2-C5-C8-S9 73°; C5-C8-S9-C10 -177°; hydrogen bond O7-H···O12 2.04 Å | 0.00
2: C1-Si2-C5-C6 155°; Si2-C5-C6-O7 -178°; C5-C6-O7-H28 90°; Si2-C5-C8-S9 73°; C5-C8-S9-C10 -177°; hydrogen bond O7-H···O11 2.07 Å | 0.41
3: C1-Si2-C5-C6 -67°; Si2-C5-C6-O7 -74°; C5-C6-O7-H28 -89°; Si2-C5-C8-S9 173°; C5-C8-S9-C10 -168°; hydrogen bond O7-H···O12 2.04 Å | 1.66
4: C1-Si2-C5-C6 87°; Si2-C5-C6-O7 -60°; C5-C6-O7-H28 179°; Si2-C5-C8-S9 -70°; C5-C8-S9-C10 170° | 1.91

C[Si](C)(C)[C@](CO)(OC(F)(F)F)n1nncc1C[C@H]1CCCSC1:

1: C1-Si2-C5-C6 -30°; Si2-C5-C6-O7 -51°; C5-C6-O7-H36 -81°; Si2-C5-O8-C9 156°; C5-O8-C9-F10 -77°; C18 on C19 equatorial | 0.00
2: C1-Si2-C5-C6 -86°; Si2-C5-C6-O7 172°; C5-C6-O7-H36 -73°; Si2-C5-O8-C9 73°; C5-O8-C9-F10 -45°; C18 on C19 equatorial; hydrogen bond O7-H···N14 2.16 Å | 1.81
3: C1-Si2-C5-C6 -47°; Si2-C5-C6-O7 -53°; C5-C6-O7-H36 -165°; Si2-C5-O8-C9 -55°; C5-O8-C9-F10 -44°; C18 on C19 equatorial | 2.25
4: C1-Si2-C5-C6 -58°; Si2-C5-C6-O7 71°; C5-C6-O7-H36 179°; Si2-C5-O8-C9 -55°; C5-O8-C9-F10 86°; C18 on C19 equatorial | 2.30
5: C1-Si2-C5-C6 -50°; Si2-C5-C6-O7 -176°; C5-C6-O7-H36 -173°; Si2-C5-O8-C9 -55°; C5-O8-C9-F10 83°; C18 on C19 equatorial | 2.90

C[Si](C)(C)[C@](CO)(OC(F)(F)F)n1nncc1C[C@@H]1CCCSC1:

1: C1-Si2-C5-C6 28°; Si2-C5-C6-O7 49°; C5-C6-O7-H36 71°; Si2-C5-O8-C9 75°; C5-O8-C9-F10 -162°; C18 on C19 equatorial; hydrogen bond O7-H···N14 2.00 Å | 0.00
2: C1-Si2-C5-C6 -156°; Si2-C5-C6-O7 -52°; C5-C6-O7-H36 -78°; Si2-C5-O8-C9 164°; C5-O8-C9-F10 164°; C18 on C19 equatorial | 0.77
3: C1-Si2-C5-C6 -86°; Si2-C5-C6-O7 172°; C5-C6-O7-H36 -73°; Si2-C5-O8-C9 74°; C5-O8-C9-F10 -164°; C18 on C19 axial; hydrogen bond O7-H···N14 2.18 Å | 1.17
4: C1-Si2-C5-C6 -84°; Si2-C5-C6-O7 64°; C5-C6-O7-H36 -79°; Si2-C5-O8-C9 -158°; C5-O8-C9-F10 -171°; C18 on C19 equatorial | 3.99
5: C1-Si2-C5-C6 47°; Si2-C5-C6-O7 171°; C5-C6-O7-H36 -71°; Si2-C5-O8-C9 165°; C5-O8-C9-F10 169°; hydrogen bond O7-H···N14 2.08 Å | 5.72